**Calculated vibrations (isolated molecules, harmonic)**

**O=C[C@@H](/C=C\C(F)F)[N+](=O)[O-], C5H5F2NO3**

Harmonic vibrations (cm^-1): 43, 59, 72, 117, 125, 195, 230, 252, 307, 372, 467, 510, 544, 606, 699, 709, 739, 813, 848, 969, 978, 1005, 1029, 1087, 1134, 1164, 1242, 1265, 1283, 1364, 1383, 1401, 1415, 1444, 1620, 1721, 1797, 2993, 3117, 3118, 3194, 3216
Zero-point energy: 279 kJ/mol
Entropy at 298.15 K (vibrations below 60 cm^-1 counted as 60): 432.6 J/(mol K)
Rotational constants (GHz): 2.134, 0.632, 0.581

**O=C[C@@H](/C=C/C(F)F)c1ccc(F)cc1, C11H9F3O**

Harmonic vibrations (cm^-1): 30, 33, 46, 57, 91, 104, 138, 202, 225, 264, 298, 366, 414, 422, 438, 441, 500, 538, 591, 615, 638, 702, 742, 756, 834, 842, 852, 855, 934, 961, 981, 993, 1017, 1036, 1081, 1086, 1108, 1115, 1177, 1181, 1207, 1255, 1271, 1294, 1303, 1323, 1334, 1350, 1374, 1416, 1427, 1450, 1554, 1643, 1659, 1733, 1778, 2941, 2998, 3104, 3164, 3179, 3182, 3184, 3218, 3218
Zero-point energy: 462 kJ/mol
Entropy at 298.15 K (vibrations below 60 cm^-1 counted as 60): 499.9 J/(mol K)
Rotational constants (GHz): 0.720, 0.337, 0.268

**O=C[C@@H](/C=C/C(F)F)c1ccncc1, C10H9F2NO**

Harmonic vibrations (cm^-1): 30, 33, 54, 60, 91, 106, 162, 222, 247, 278, 340, 382, 411, 437, 510, 559, 595, 642, 672, 709, 763, 788, 831, 851, 888, 939, 982, 993, 1006, 1009, 1018, 1080, 1088, 1093, 1107, 1111, 1177, 1208, 1242, 1253, 1270, 1294, 1317, 1339, 1374, 1374, 1418, 1427, 1447, 1532, 1611, 1646, 1732, 1780, 2945, 2998, 3104, 3168, 3175, 3176, 3184, 3190, 3194
Zero-point energy: 453 kJ/mol
Entropy at 298.15 K (vibrations below 60 cm^-1 counted as 60): 483.2 J/(mol K)
Rotational constants (GHz): 0.833, 0.426, 0.337